Reaction energies (calculated, gas phase, 298.15 K, ±3 kJ/mol)

reaction	reaction enthalpy (kJ/mol)	ΔG (kJ/mol)
CSC=CCOO + hydrogen chloride, Cl → CSC(Cl)CCOO	-56	-15
FCC1C=CCCC1Cc1ccccc1 + nitric acid, O[N+](=O)[O-] → O=[N+]([O-])c1cccc(CC2CCC=CC2CF)c1 + water, O	-130	-123
C=CCC(O)OC + bromine, BrBr → COC(O)CC(Br)CBr	-115	-67
N#Cc1ccnc(C2CC2)n1 + chlorine, ClCl → N#Cc1nc(C2CC2)ncc1Cl + hydrogen chloride, Cl	-108	-106